Computed bond dissociation enthalpies (isolated molecules, 298.15 K, ±2 kJ/mol):

C#Cc1nc(OC(C)=O)cc(N(C)C)n1

bond	radicals formed	bond dissociation enthalpy (kJ/mol)
C-C	[C]#C + CC(=O)Oc1cc(N(C)C)n[c]n1	554
C-O	C#Cc1n[c]cc(N(C)C)n1 + CC([O])=O	413
C-O	C#Cc1nc([O])cc(N(C)C)n1 + acetyl radical (C[C]=O)	355
C-C	C#Cc1nc(O[C]=O)cc(N(C)C)n1 + methyl radical ([CH3])	385
C-N	C#Cc1n[c]cc(OC(C)=O)n1 + C[N]C	423
C-N	C#Cc1nc([N]C)cc(OC(C)=O)n1 + methyl radical ([CH3])	335
C-H	[C]#Cc1nc(OC(C)=O)cc(N(C)C)n1 + hydrogen atom ([H])	559
C-H	C#Cc1nc(OC([CH2])=O)cc(N(C)C)n1 + hydrogen atom ([H])	412
C-H	C#Cc1nc(OC(C)=O)[c]c(N(C)C)n1 + hydrogen atom ([H])	470
C-H	C#Cc1nc(OC(C)=O)cc(N([CH2])C)n1 + hydrogen atom ([H])	383

C#Cc1nc(OC)cc(C(C)=O)n1

bond	radicals formed	bond dissociation enthalpy (kJ/mol)
C-C	[C]#C + COc1cc(C(C)=O)n[c]n1	557
C-O	C#Cc1n[c]cc(C(C)=O)n1 + methoxy radical (C[O])	447
C-O	C#Cc1nc([O])cc(C(C)=O)n1 + methyl radical ([CH3])	346
C-C	C#Cc1n[c]cc(OC)n1 + acetyl radical (C[C]=O)	392
C-C	C#Cc1nc([C]=O)cc(OC)n1 + methyl radical ([CH3])	375
C-H	[C]#Cc1nc(OC)cc(C(C)=O)n1 + hydrogen atom ([H])	561
C-H	C#Cc1nc(O[CH2])cc(C(C)=O)n1 + hydrogen atom ([H])	416
C-H	C#Cc1nc(OC)[c]c(C(C)=O)n1 + hydrogen atom ([H])	494
C-H	C#Cc1nc(OC)cc(C([CH2])=O)n1 + hydrogen atom ([H])	399